# Computed conformers (gas phase, atoms numbered as in the SMILES, hydrogens last, machine-learned potential, ±0.4 kJ/mol)

## CSc1nc(C(F)(F)F)co1

conformer: shape, relative energy (kJ/mol)
- 1: C1-S2-C3-N4 0°; N4-C5-C6-F7 -61°, 0.00
- 2: C1-S2-C3-N4 -180°; N4-C5-C6-F7 -60°, 8.73

15
CSc1nc(C(F)(F)F)co1 conformer 1, 0.00 kJ/mol
C 1.2753 1.8182 -2.0192
S 2.2125 1.4283 -0.5320
C 1.0374 0.4007 0.2147
N -0.1348 0.0592 -0.2127
C -0.6122 -0.7699 0.7928
C -1.9552 -1.4000 0.7125
F -2.9298 -0.4905 0.6608
F -2.0783 -2.1721 -0.3679
F -2.1710 -2.1665 1.7880
C 0.3016 -0.8829 1.7748
O 1.3824 -0.1274 1.4157
H 0.3479 2.3167 -1.7573
H 1.0654 0.9119 -2.5778
H 1.9089 2.4818 -2.6011
H 0.3498 -1.4076 2.7088

15
CSc1nc(C(F)(F)F)co1 conformer 2, 8.73 kJ/mol
C 1.1735 -2.7147 -1.3202
S -0.4523 -2.4420 -0.5913
C -0.3018 -0.7788 -0.1287
N -1.2133 -0.0734 0.4568
C -0.6141 1.1657 0.6096
C -1.3239 2.3027 1.2527
F -2.4335 2.6332 0.5922
F -1.6772 2.0216 2.5069
F -0.5322 3.3821 1.2847
C 0.6345 1.1451 0.1059
O 0.8568 -0.1146 -0.3805
H 1.9578 -2.5574 -0.5871
H 1.3242 -2.0735 -2.1826
H 1.1720 -3.7550 -1.6348
H 1.4296 1.8590 0.0164

## C#CC/C=C/N(C)CBr

- 1: C2-C3-C4-C5 1°; C4-C5-N6-C7 7°; C5-N6-C8-Br9 -77°, 0.00
- 2: C2-C3-C4-C5 -2°; C4-C5-N6-C7 -146°; C5-N6-C8-Br9 -75°, 1.84
- 3: C2-C3-C4-C5 -119°; C4-C5-N6-C7 7°; C5-N6-C8-Br9 -76°, 2.13
- 4: C2-C3-C4-C5 -125°; C4-C5-N6-C7 -7°; C5-N6-C8-Br9 76°, 3.10

19
C#CC/C=C/N(C)CBr conformer 1, 0.00 kJ/mol
C 3.5472 -0.6791 0.5586
C 2.7019 0.0537 1.0066
C 1.6683 0.9377 1.5401
C 0.2941 0.7067 0.9681
C 0.0196 -0.2385 0.0661
N -1.2418 -0.5384 -0.4481
C -2.3422 0.3306 -0.0916
C -1.2789 -1.0988 -1.7220
Br -0.9810 0.2394 -3.2246
H 4.3016 -1.3157 0.1684
H 1.9671 1.9722 1.3568
H 1.6376 0.8217 2.6261
H -0.4809 1.3623 1.3407
H 0.8109 -0.8719 -0.3145
H -2.4440 0.3623 0.9908
H -2.1897 1.3461 -0.4691
H -3.2582 -0.0689 -0.5187
H -2.2516 -1.5081 -1.9606
H -0.4800 -1.8133 -1.8731

19
C#CC/C=C/N(C)CBr conformer 2, 1.84 kJ/mol
C 3.5373 0.8842 0.4510
C 2.5415 0.8100 1.1257
C 1.3278 0.7176 1.9333
C 0.0870 0.3594 1.1595
C 0.0687 0.1765 -0.1626
N -1.0592 -0.0765 -0.9503
C -0.8521 -0.9480 -2.0937
C -2.3081 -0.1398 -0.3516
Br -2.6515 -1.8489 0.7108
H 4.4223 0.9519 -0.1308
H 1.1770 1.6711 2.4453
H 1.4859 -0.0232 2.7204
H -0.8109 0.2412 1.7507
H 0.9850 0.2452 -0.7339
H -1.6807 -0.8327 -2.7893
H 0.0693 -0.6629 -2.5951
H -0.7858 -1.9965 -1.7916
H -2.4496 0.6392 0.3863
H -3.1039 -0.1674 -1.0842

19
C#CC/C=C/N(C)CBr conformer 3, 2.13 kJ/mol
C -1.8123 0.1226 -3.8019
C -1.9060 0.0270 -2.6042
C -1.9979 -0.0642 -1.1449
C -0.7135 0.3234 -0.4673
C -0.0341 -0.5359 0.2964
N 1.1934 -0.2966 0.9138
C 1.7265 1.0477 0.8442
C 1.4533 -1.0080 2.0826
Br 0.4520 -0.3166 3.7118
H -1.7370 0.2017 -4.8576
H -2.2727 -1.0816 -0.8638
H -2.8088 0.5859 -0.8101
H -0.3523 1.3271 -0.6424
H -0.4165 -1.5353 0.4663
H 1.8359 1.3408 -0.1972
H 1.0745 1.7630 1.3539
H 2.7044 1.0623 1.3184
H 2.4885 -0.9268 2.3869
H 1.1225 -2.0366 2.0151

19
C#CC/C=C/N(C)CBr conformer 4, 3.10 kJ/mol
C -4.0386 -0.1916 0.5195
C -3.1291 -0.1188 -0.2676
C -2.0077 -0.0508 -1.2072
C -0.7047 -0.4388 -0.5657
C 0.3589 0.3687 -0.5907
N 1.6284 0.0768 -0.0919
C 1.7881 -1.1543 0.6529
C 2.3984 1.1602 0.3282
Br 1.8410 1.9227 2.1251
H -4.8401 -0.2472 1.2127
H -1.9348 0.9606 -1.6092
H -2.2263 -0.7098 -2.0507
H -0.6676 -1.4039 -0.0802
H 0.2907 1.3474 -1.0507
H 1.1849 -1.1508 1.5651
H 1.4917 -1.9956 0.0307
H 2.8349 -1.2679 0.9226
H 2.3002 2.0082 -0.3374
H 3.4318 0.8848 0.4944

## C#CC/C=C\N(C)CBr

- 1: C2-C3-C4-C5 83°; C4-C5-N6-C7 155°; C5-N6-C8-Br9 82°, 0.00
- 2: C2-C3-C4-C5 -140°; C4-C5-N6-C7 152°; C5-N6-C8-Br9 -71°, 2.11
- 3: C2-C3-C4-C5 -89°; C4-C5-N6-C7 -2°; C5-N6-C8-Br9 80°, 2.35

19
C#CC/C=C\N(C)CBr conformer 1, 0.00 kJ/mol
C 2.4439 2.1705 1.0928
C 1.4036 1.6487 1.4087
C 0.1395 0.9937 1.7565
C -0.9147 1.1437 0.6874
C -1.1149 0.4389 -0.4353
N -0.3924 -0.6002 -1.0224
C -1.1491 -1.4875 -1.8893
C 0.7346 -1.1552 -0.4321
Br 0.3241 -2.5620 0.9907
H 3.3578 2.6391 0.8248
H -0.2371 1.4380 2.6776
H 0.3280 -0.0560 1.9811
H -1.6055 1.9638 0.8250
H -1.9572 0.7271 -1.0502
H -1.7333 -2.2084 -1.3121
H -1.8181 -0.8990 -2.5117
H -0.4606 -2.0312 -2.5329
H 1.3072 -1.7361 -1.1437
H 1.3444 -0.4280 0.0851

19
C#CC/C=C\N(C)CBr conformer 2, 2.11 kJ/mol
C -2.5152 -3.1661 1.1578
C -1.9922 -2.0881 1.0330
C -1.3653 -0.7788 0.8530
C -1.1090 -0.4748 -0.5961
C -0.0116 0.1242 -1.0587
N 1.0399 0.5908 -0.2302
C 2.3400 0.5987 -0.8813
C 0.7651 1.7171 0.5473
Br 0.6159 3.4492 -0.5178
H -2.9718 -4.1167 1.2760
H -0.4236 -0.7433 1.4024
H -2.0195 -0.0194 1.2907
H -1.8698 -0.7661 -1.3066
H 0.1193 0.2846 -2.1238
H 3.1014 0.8755 -0.1554
H 2.5582 -0.3981 -1.2550
H 2.3695 1.3143 -1.7085
H -0.1993 1.6611 1.0327
H 1.5680 1.9359 1.2405

19
C#CC/C=C\N(C)CBr conformer 3, 2.35 kJ/mol
C 2.6582 -2.0299 1.1465
C 2.2409 -0.9033 1.0475
C 1.7007 0.4522 0.9118
C 0.2906 0.5799 1.4356
C -0.8842 0.3984 0.8183
N -1.1885 -0.0459 -0.4674
C -0.1480 -0.3638 -1.4262
C -2.3917 0.4013 -1.0060
Br -2.3022 2.2883 -1.7616
H 3.0307 -3.0195 1.2410
H 2.3367 1.1358 1.4745
H 1.7727 0.7601 -0.1283
H 0.2107 0.8416 2.4816
H -1.7794 0.5834 1.3985
H 0.5985 -0.9988 -0.9587
H 0.3225 0.5356 -1.8302
H -0.6004 -0.9113 -2.2506
H -2.6957 -0.1807 -1.8665
H -3.1720 0.4764 -0.2597

## Cc1ccc([C@H](O)/C=C\C(C)(C)C)cc1

- 1: C4-C5-C6-O7 -178°; C5-C6-O7-H22 -168°; C5-C6-C8-C9 -130°; C8-C9-C10-C11 -176°, 0.00
- 2: C4-C5-C6-O7 18°; C5-C6-O7-H22 -167°; C5-C6-C8-C9 -131°; C8-C9-C10-C11 -176°, 0.03
- 3: C4-C5-C6-O7 3°; C5-C6-O7-H22 -172°; C5-C6-C8-C9 -116°; C8-C9-C10-C11 -8°, 2.62
- 4: C4-C5-C6-O7 -173°; C5-C6-O7-H22 -171°; C5-C6-C8-C9 -117°; C8-C9-C10-C11 -3°, 2.64
- 5: C4-C5-C6-O7 42°; C5-C6-O7-H22 48°; C5-C6-C8-C9 -137°; C8-C9-C10-C11 125°, 5.02

## CN(C)/C(=C/C(N)=O)ON(C#CCO)c1cc[nH]c1C(F)(F)F

- 1: C1-N2-C4-C5 138°; C4-C5-C6-N7 0°; C5-C6-N7-H31 170°; N2-C4-O9-N10 -49°; C4-O9-N10-C11 144°, 0.00
- 2: C1-N2-C4-C5 137°; C4-C5-C6-N7 8°; C5-C6-N7-H31 172°; N2-C4-O9-N10 -49°; C4-O9-N10-C11 -70°, 3.75
- 3: C1-N2-C4-C5 -122°; C4-C5-C6-N7 -5°; C5-C6-N7-H31 177°; N2-C4-O9-N10 62°; C4-O9-N10-C11 125°, 4.29
- 4: C1-N2-C4-C5 -7°; C4-C5-C6-N7 7°; C5-C6-N7-H31 172°; N2-C4-O9-N10 -48°; C4-O9-N10-C11 -59°, 5.06

## CN(C)/C(=C\C(N)=O)ON(C#CCO)c1cc[nH]c1C(F)(F)F

- 1: C1-N2-C4-C5 -85°; C4-C5-C6-N7 1°; C5-C6-N7-H31 -168°; N2-C4-O9-N10 174°; C4-O9-N10-C11 -81°, 0.00
- 2: C1-N2-C4-C5 -80°; C4-C5-C6-N7 -3°; C5-C6-N7-H31 -13°; N2-C4-O9-N10 173°; C4-O9-N10-C11 -85°, 0.82
- 3: C1-N2-C4-C5 -81°; C4-C5-C6-N7 -1°; C5-C6-N7-H31 -167°; N2-C4-O9-N10 172°; C4-O9-N10-C11 -85°, 1.52
- 4: C1-N2-C4-C5 146°; C4-C5-C6-N7 173°; C5-C6-N7-H31 13°; N2-C4-O9-N10 -42°; C4-O9-N10-C11 -73°, 2.13
- 5: C1-N2-C4-C5 -63°; C4-C5-C6-N7 -8°; C5-C6-N7-H31 -166°; N2-C4-O9-N10 -64°; C4-O9-N10-C11 140°, 5.14